Bonds broken and formed, calculated (gas phase, 298.15 K, bond dissociation enthalpies in kcal/mol, ±0.5 kcal/mol)

CCC=NCS(C)(=O)=O + O -> CO + CC=NCS(C)(=O)=O; broken C-C in CCC=NCS(C)(=O)=O 79.2, O-H in O 118.6; formed C-O in CO 91.8, C-H in CC=NCS(C)(=O)=O 91.2; ΔH 197.8 - 183.0 = 14.8 kcal/mol

O=C(O)CNC(=O)NC[N+](=O)[O-] + Cl -> O=C(NCCl)NC[N+](=O)[O-] + O=CO; broken C-C in O=C(O)CNC(=O)NC[N+](=O)[O-] 87.2, Cl-H in Cl 103.0; formed C-Cl in O=C(NCCl)NC[N+](=O)[O-] 78.7, C-H in O=CO 98.4; ΔH 190.2 - 177.1 = 13.1 kcal/mol

C#CCCC(Br)CC=O + Cl -> O=CCC(Cl)Br + C#CCC; broken C-C in C#CCCC(Br)CC=O 90.4, Cl-H in Cl 103.0; formed C-Cl in O=CCC(Cl)Br 79.2, C-H in C#CCC 102.4; ΔH 193.4 - 181.6 = 11.8 kcal/mol

CC(=O)OC1CCCO1 + S -> SC1CCCO1 + CC(=O)O; broken C-O in CC(=O)OC1CCCO1 90.2, S-H in S 90.9; formed C-S in SC1CCCO1 71.3, O-H in CC(=O)O 109.3; ΔH 181.1 - 180.6 = 0.5 kcal/mol

CC(O)(O)c1ccncc1 + Br -> CC(O)(O)c1ccnc(Br)c1 + [H][H]; broken C-H in CC(O)(O)c1ccncc1 107.4, Br-H in Br 87.2; formed C-Br in CC(O)(O)c1ccnc(Br)c1 77.8, H-H in [H][H] 104.1; ΔH 194.6 - 181.9 = 12.7 kcal/mol